Heats of reaction, computed (isolated molecules, 298.15 K, from a machine-learned potential, ±0.03 eV)

reaction: type, ΔH (eV), Gibbs energy of reaction (eV)
COC(=O)c1ccc(CN)o1 + ClCl ⇌ COC(=O)c1oc(CN)cc1Cl + Cl: chlorination of the aromatic ring, -1.075, -1.052
COC(=O)c1ccc(CN)o1 + C ⇌ CN + COC(=O)c1ccc(C)o1: exchange of groups with methane, 0.156, 0.069
COC(=O)c1ccc(CN)o1 + O[N+](=O)[O-] ⇌ COC(=O)c1cc([N+](=O)[O-])c(CN)o1 + O: nitration of the aromatic ring with nitric acid, -1.180, -1.107
COC(=O)c1ccc(CN)o1 + O[N+](=O)[O-] ⇌ COC(=O)c1oc(CN)cc1[N+](=O)[O-] + O: nitration of the aromatic ring with nitric acid, -0.903, -0.848
COC(=O)c1ccc(CN)o1 + C ⇌ COC=O + Cc1ccc(CN)o1: exchange of groups with methane, 0.285, 0.186
COC(=O)c1ccc(CN)o1 + ClCl ⇌ COC(=O)c1ccc(C(N)Cl)o1 + Cl: chlorination of a saturated carbon, -1.398, -1.360
COC(=O)c1ccc(CN)o1 + O ⇌ CO + NCc1ccc(C(=O)O)o1: hydrolysis of the C(=O)-O bond, 0.211, 0.161
COC(=O)c1ccc(CN)o1 + ClCl ⇌ NCc1ccc(C(=O)OCCl)o1 + Cl: chlorination of a saturated carbon, -1.217, -1.179
CS(=O)(=O)CPc1cccs1 + O[N+](=O)[O-] ⇌ CS(=O)(=O)CPc1ccc([N+](=O)[O-])s1 + O: nitration of the aromatic ring with nitric acid, -1.078, -1.020
CS(=O)(=O)CPc1cccs1 + O[N+](=O)[O-] ⇌ CS(=O)(=O)CPc1sccc1[N+](=O)[O-] + O: nitration of the aromatic ring with nitric acid, -1.318, -1.231
CS(=O)(=O)CPc1cccs1 + ClCl ⇌ CS(=O)(=O)CPc1ccc(Cl)s1 + Cl: chlorination of the aromatic ring, -1.087, -1.063
CS(=O)(=O)CPc1cccs1 + ClCl ⇌ CS(=O)(=O)CPc1cc(Cl)cs1 + Cl: chlorination of the aromatic ring, -1.143, -1.139
CS(=O)(=O)CPc1cccs1 + ClCl ⇌ CS(=O)(=O)C(Cl)Pc1cccs1 + Cl: chlorination of a saturated carbon, -1.024, -1.011
CS(=O)(=O)CPc1cccs1 + ClCl ⇌ O=S(=O)(CCl)CPc1cccs1 + Cl: chlorination of a saturated carbon, -0.983, -0.962
COCC1C=CC=CC1=O + C#N ⇌ COCC1C=CC=CC1(O)C#N: addition of hydrogen cyanide to the carbonyl group, -0.375, 0.146
COCC1C=CC=CC1=O + Br ⇌ COCC1C=CCC(Br)C1=O: addition of hydrogen bromide to the C=C bond, -0.382, 0.092
COCC1C=CC=CC1=O + O ⇌ COCC1CC(O)C=CC1=O: addition of water to the C=C bond, -0.318, 0.209
COCC1C=CC=CC1=O + O ⇌ COCC1C=CC(O)CC1=O: addition of water to the C=C bond, -0.139, 0.355
COCC1C=CC=CC1=O + [H][H] ⇌ COCC1C=CC=CC1O: hydrogenation of the C=O bond, -0.501, -0.099
COCC1C=CC=CC1=O + BrBr ⇌ COCC1C=CC(Br)C(Br)C1=O: addition of bromine to the C=C bond, -0.888, -0.387
COCC1C=CC=CC1=O + CO ⇌ COCC1C=CC=CC1(O)OC: addition of methanol to the carbonyl group, -0.169, 0.424
COCC1C=CC=CC1=O + NO ⇌ COCC1C=CC=CC1=NO + O: oxime formation, -0.506, -0.423
C=CCC=CC(C=O)C1CC1 + [H][H] ⇌ C=CCC=CC(C=O)CCC: opening of the three-membered ring with hydrogen, -1.586, -1.254
C=CCC=CC(C=O)C1CC1 + C=CC=C ⇌ C=CCC1CC=CCC1C(C=O)C1CC1: Diels-Alder reaction with 1,3-butadiene, -1.712, -1.027
C=CCC=CC(C=O)C1CC1 + O ⇌ C=CCC=CC(C(O)O)C1CC1: hydration of the carbonyl group, -0.381, 0.137
C=CCC=CC(C=O)C1CC1 + [H][H] ⇌ C=CCC=CC(CO)C1CC1: hydrogenation of the C=O bond, -0.777, -0.374
C=CCC=CC(C=O)C1CC1 + Cl ⇌ C=CCCC(Cl)C(C=O)C1CC1: addition of hydrogen chloride to the C=C bond, -0.653, -0.145
C=CCC=CC(C=O)C1CC1 + [H][H] ⇌ C=CCCCC(C=O)C1CC1: hydrogenation of the C=C bond, -1.271, -0.868
C=CCC=CC(C=O)C1CC1 + Cl ⇌ C=CCC(Cl)CC(C=O)C1CC1: addition of hydrogen chloride to the C=C bond, -0.648, -0.153
C=CCC=CC(C=O)C1CC1 + Br ⇌ C=CCCC(Br)C(C=O)C1CC1: addition of hydrogen bromide to the C=C bond, -0.713, -0.199
CN(C)C=CC=CN + O ⇌ CN(C)C=CCC(N)O: addition of water to the C=C bond, -0.385, 0.113
CN(C)C=CC=CN + BrBr ⇌ CN(C)C=CC(Br)C(N)Br: addition of bromine to the C=C bond, -1.148, -0.646
CN(C)C=CC=CN + Cl ⇌ CN(C)C(Cl)CC=CN: addition of hydrogen chloride to the C=C bond, -0.572, -0.083
CN(C)C=CC=CN + Br ⇌ CN(C)C=CC(Br)CN: addition of hydrogen bromide to the C=C bond, -0.473, -0.010
CN(C)C=CC=CN + C ⇌ C=CN + CC=CN(C)C: exchange of groups with methane, 0.370, 0.294
CN(C)C=CC=CN + Br ⇌ CN(C)CC(Br)C=CN: addition of hydrogen bromide to the C=C bond, -0.448, 0.036
CN(C)C=CC=CN + ClCl ⇌ CN(C=CC=CN)CCl + Cl: chlorination of a saturated carbon, -1.456, -1.431
C=Cc1ccc2c(C(F)(F)F)c[nH]c2c1 + C ⇌ C=Cc1ccc2c(C)c[nH]c2c1 + FC(F)F: exchange of groups with methane, 0.296, 0.204
C=Cc1ccc2c(C(F)(F)F)c[nH]c2c1 + ClCl ⇌ C=Cc1ccc2c(C(F)(F)F)c[nH]c2c1Cl + Cl: chlorination of the aromatic ring, -1.276, -1.249
C=Cc1ccc2c(C(F)(F)F)c[nH]c2c1 + O[N+](=O)[O-] ⇌ C=Cc1cc2[nH]cc(C(F)(F)F)c2cc1[N+](=O)[O-] + O: nitration of the aromatic ring with nitric acid, -1.138, -1.057
C=Cc1ccc2c(C(F)(F)F)c[nH]c2c1 + Br ⇌ FC(F)(F)c1c[nH]c2cc(CCBr)ccc12: addition of hydrogen bromide to the C=C bond, -0.646, -0.178
C=Cc1ccc2c(C(F)(F)F)c[nH]c2c1 + O[N+](=O)[O-] ⇌ C=Cc1cc([N+](=O)[O-])c2c(C(F)(F)F)c[nH]c2c1 + O: nitration of the aromatic ring with nitric acid, -1.072, -0.982
C=Cc1ccc2c(C(F)(F)F)c[nH]c2c1 + C=CC=C ⇌ FC(F)(F)c1c[nH]c2cc(C3CC=CCC3)ccc12: Diels-Alder reaction with 1,3-butadiene, -1.618, -0.964
C=Cc1ccc2c(C(F)(F)F)c[nH]c2c1 + Cl ⇌ CC(Cl)c1ccc2c(C(F)(F)F)c[nH]c2c1: addition of hydrogen chloride to the C=C bond, -0.605, -0.130
C=Cc1ccc2c(C(F)(F)F)c[nH]c2c1 + BrBr ⇌ FC(F)(F)c1c[nH]c2cc(C(Br)CBr)ccc12: addition of bromine to the C=C bond, -1.150, -0.629